**Calculated isomers (isolated molecules, 298.15 K, machine-learned potential, ±0.01 eV)**

C10H13F3O

| isomer | enthalpy above the lowest of these (eV) |
| --- | --- |
| C#CC[C@H]1CC[C@@H](OC(F)(F)F)CC1 | 0.006 |
| C#CC[C@H]1CC[C@H](OC(F)(F)F)CC1 | 0.000 |

C7H11NO4

| isomer | enthalpy above the lowest of these (eV) |
| --- | --- |
| C=C[C@@H](OC)OC/C=C\[N+](=O)[O-] | 0.043 |
| C=C[C@@H](OC)OC/C=C/[N+](=O)[O-] | 0.000 |